Bonds broken and formed, computed (gas phase, 298.15 K, bond dissociation enthalpies in kcal/mol, ±0.5 kcal/mol)

COCCCCC(C)C + ClCl -> COCCCCC(C)Cl + CCl
Broken: C-C in COCCCCC(C)C 88.0, Cl-Cl in ClCl 57.8
Formed: C-Cl in COCCCCC(C)Cl 85.8, C-Cl in CCl 83.6
ΔH = 145.8 - 169.4 = -23.6 kcal/mol